# Conformers (calculated, gas phase, atoms numbered as in the SMILES, hydrogens last, ±0.4 kJ/mol)

## C#CCN(C)[C@@]1(C#N)[C@@H]2C[C@@H]2SC[C@]1(C=C)O[C@@H]1CCCCN1

conformer: shape, ΔE (kJ/mol)
- 1: C2-C3-N4-C5 -90°; C3-N4-C6-C7 45°; C13-C14-C15-C16 6°; C13-C14-O17-C18 73°; C14-O17-C18-C19 -111°, 0.0
- 2: C2-C3-N4-C5 71°; C3-N4-C6-C7 -58°; C13-C14-C15-C16 4°; C13-C14-O17-C18 81°; C14-O17-C18-C19 -146°, 3.5
- 3: C2-C3-N4-C5 -59°; C3-N4-C6-C7 161°; C13-C14-C15-C16 -108°; C13-C14-O17-C18 -77°; C14-O17-C18-C19 -167°, 9.7
- 4: C2-C3-N4-C5 -67°; C3-N4-C6-C7 -170°; C13-C14-C15-C16 -150°; C13-C14-O17-C18 52°; C14-O17-C18-C19 -138°, 10.6
- 5: C2-C3-N4-C5 -162°; C3-N4-C6-C7 164°; C13-C14-C15-C16 18°; C13-C14-O17-C18 40°; C14-O17-C18-C19 -172°, 23.3

## C#CCN(C)[C@@H]1N[C@@H](N)C[C@@H](C(=O)O)[C@@H]1NO

- 1: C2-C3-N4-C5 -69°; C3-N4-C6-N7 -56°; N7-C8-N9-H27 65°; C10-C11-C12-O13 103°; C11-C12-O14-H32 177°; N4 on C6 axial; N9 on C8 equatorial; C12 on C11 equatorial; N16 on C15 equatorial; hydrogen bond N16-H···O13 2.19 Å, 0.0
- 2: C2-C3-N4-C5 -67°; C3-N4-C6-N7 -176°; N7-C8-N9-H27 178°; C10-C11-C12-O13 -39°; C11-C12-O14-H32 179°; N4 on C6 equatorial; N9 on C8 axial; C12 on C11 axial; N16 on C15 axial; hydrogen bond N7-H···O17 2.27 Å, 1.8
- 3: C2-C3-N4-C5 -68°; C3-N4-C6-N7 176°; N7-C8-N9-H27 60°; C10-C11-C12-O13 105°; C11-C12-O14-H32 177°; N4 on C6 equatorial; N9 on C8 axial; C12 on C11 axial; N16 on C15 axial; hydrogen bond N7-H···O17 2.29 Å; hydrogen bond N9-H···O13 2.30 Å, 4.3
- 4: C2-C3-N4-C5 62°; C3-N4-C6-N7 178°; N7-C8-N9-H27 -56°; C10-C11-C12-O13 139°; C11-C12-O14-H32 -177°; N4 on C6 equatorial; N9 on C8 axial; C12 on C11 axial; N16 on C15 axial; hydrogen bond N7-H···O17 2.27 Å, 4.9
- 5: C2-C3-N4-C5 63°; C3-N4-C6-N7 -74°; N7-C8-N9-H27 174°; C10-C11-C12-O13 62°; C11-C12-O14-H32 -180°; N4 on C6 axial; N9 on C8 equatorial; C12 on C11 equatorial; N16 on C15 equatorial; hydrogen bond O17-H···N4 1.90 Å, 7.6

## C#CCN(C)[C@@H]1N[C@@H](N)C[C@H](C(=O)O)[C@@H]1NO

- 1: C2-C3-N4-C5 -63°; C3-N4-C6-N7 -171°; N7-C8-N9-H27 178°; C10-C11-C12-O13 6°; C11-C12-O14-H32 179°; N4 on C6 equatorial; N9 on C8 axial; C12 on C11 equatorial; N16 on C15 axial; hydrogen bond O17-H···N4 1.97 Å, 0.0
- 2: C2-C3-N4-C5 -67°; C3-N4-C6-N7 -175°; N7-C8-N9-H27 72°; C10-C11-C12-O13 172°; C11-C12-O14-H32 -178°; N4 on C6 equatorial; N9 on C8 axial; C12 on C11 equatorial; N16 on C15 axial; hydrogen bond O17-H···N4 1.98 Å, 8.6
- 3: C2-C3-N4-C5 -174°; C3-N4-C6-N7 -176°; N7-C8-N9-H27 87°; C10-C11-C12-O13 79°; C11-C12-O14-H32 -1°; N4 on C6 equatorial; N9 on C8 axial; C12 on C11 equatorial; N16 on C15 axial; hydrogen bond O17-H···N7 1.88 Å, 11.6
- 4: C2-C3-N4-C5 169°; C3-N4-C6-N7 -73°; N7-C8-N9-H27 -56°; C10-C11-C12-O13 12°; C11-C12-O14-H32 -177°; N4 on C6 equatorial; N9 on C8 axial; C12 on C11 equatorial; N16 on C15 axial, 13.7
- 5: C2-C3-N4-C5 59°; C3-N4-C6-N7 174°; N7-C8-N9-H27 -174°; C10-C11-C12-O13 -97°; C11-C12-O14-H32 -177°; N4 on C6 equatorial; N9 on C8 axial; C12 on C11 equatorial; N16 on C15 axial; hydrogen bond N16-H···N4 2.28 Å; hydrogen bond O17-H···O13 1.94 Å, 17.6

## C#CCN(C)[C@@H]1N[C@H](N)C[C@@H](C(=O)O)[C@@H]1NO

- 1: C2-C3-N4-C5 62°; C3-N4-C6-N7 -54°; N7-C8-N9-H27 62°; C10-C11-C12-O13 131°; C11-C12-O14-H32 -178°; N4 on C6 equatorial; N9 on C8 equatorial; C12 on C11 axial; N16 on C15 axial, 0.0
- 2: C2-C3-N4-C5 -67°; C3-N4-C6-N7 169°; N7-C8-N9-H27 62°; C10-C11-C12-O13 139°; C11-C12-O14-H32 -177°; N4 on C6 equatorial; N9 on C8 equatorial; C12 on C11 axial; N16 on C15 axial, 13.8
- 3: C2-C3-N4-C5 -69°; C3-N4-C6-N7 -58°; N7-C8-N9-H27 179°; C10-C11-C12-O13 129°; C11-C12-O14-H32 -178°; N4 on C6 equatorial; N9 on C8 equatorial; C12 on C11 axial; N16 on C15 axial, 18.9
- 4: C2-C3-N4-C5 -67°; C3-N4-C6-N7 -59°; N7-C8-N9-H27 61°; C10-C11-C12-O13 0°; C11-C12-O14-H32 178°; N4 on C6 equatorial; N9 on C8 equatorial; C12 on C11 axial; N16 on C15 axial; hydrogen bond N7-H···O17 2.24 Å, 23.2
- 5: C2-C3-N4-C5 61°; C3-N4-C6-N7 180°; N7-C8-N9-H27 60°; C10-C11-C12-O13 127°; C11-C12-O14-H32 -178°; N4 on C6 equatorial; N9 on C8 equatorial; C12 on C11 axial; N16 on C15 axial; hydrogen bond N7-H···O17 2.27 Å, 25.7

## C#CCN(C)c1c(C)nc(Br)c(OC)c1S(N)(=O)=O

- 1: C2-C3-N4-C5 168°; C3-N4-C6-C7 123°; C10-C12-O13-C14 -85°; C12-C15-S16-N17 46°; C15-S16-N17-H32 -54°, 0.0
- 2: C2-C3-N4-C5 -76°; C3-N4-C6-C7 -129°; C10-C12-O13-C14 84°; C12-C15-S16-N17 -48°; C15-S16-N17-H32 85°, 4.7
- 3: C2-C3-N4-C5 67°; C3-N4-C6-C7 78°; C10-C12-O13-C14 85°; C12-C15-S16-N17 -46°; C15-S16-N17-H32 84°, 5.1
- 4: C2-C3-N4-C5 -73°; C3-N4-C6-C7 57°; C10-C12-O13-C14 -87°; C12-C15-S16-N17 -129°; C15-S16-N17-H32 137°, 6.4
- 5: C2-C3-N4-C5 -63°; C3-N4-C6-C7 82°; C10-C12-O13-C14 -95°; C12-C15-S16-N17 127°; C15-S16-N17-H32 91°, 10.5

## C#CCN(C)c1c[nH]nn1

- 1: C2-C3-N4-C5 62°; C3-N4-C6-C7 148°, 0.0
- 2: C2-C3-N4-C5 69°; C3-N4-C6-C7 -13°, 1.5
- 3: C2-C3-N4-C5 63°; C3-N4-C6-C7 -152°, 3.8